Proton affinities, calculated (isolated molecules, 298.15 K, from a machine-learned potential, ±2 kJ/mol)

FCOc1cccc(Br)c1:

| ion formed | atom | proton affinity (kJ/mol) |
| --- | --- | --- |
| FC[OH+]c1cccc(Br)c1 | O | 734.3 |

OCCCC1CC1:

| ion formed | atom | proton affinity (kJ/mol) |
| --- | --- | --- |
| [OH2+]CCCC1CC1 | O | 832.1 |

C=C(C)CC(=O)OOC:

| ion formed | atom | proton affinity (kJ/mol) |
| --- | --- | --- |
| C=C(C)CC(=[OH+])OOC | O | 836.5 |